## Effects of one substituent (computed, gas phase, 298.15 K, from a machine-learned potential, ±1.9 kJ/mol)

### Bond dissociation enthalpy

| substituent | molecule | product | bond dissociation enthalpy (kJ/mol) |
| --- | --- | --- | --- |
| benzyl | C1=CC(Cc2ccccc2)C=CO1 | [C]1=COC=CC1Cc1ccccc1 + [H] | 473.5 |
| phenoxy | C1=CC(Oc2ccccc2)C=CO1 | [C]1=COC=CC1Oc1ccccc1 + [H] | 475.5 |
| acetoxy | CC(=O)OC1C=COC=C1 | CC(=O)OC1[C]=COC=C1 + [H] | 479.5 |
| fluoro | FC1C=COC=C1 | FC1[C]=COC=C1 + [H] | 480.2 |
| trifluoromethoxy | FC(F)(F)OC1C=COC=C1 | FC(F)(F)OC1[C]=COC=C1 + [H] | 482.3 |

### Deprotonation enthalpy

| substituent | molecule | product | deprotonation enthalpy (kJ/mol) |
| --- | --- | --- | --- |
| cyano | N#Cc1cc(Br)n[nH]1 | N#Cc1cc(Br)n[n-]1 | 1357.9 |
| dihydroxyboryl | OB(O)c1cc(Br)n[nH]1 | OB(O)c1cc(Br)n[n-]1 | 1405.6 |
| fluoromethyl | FCc1cc(Br)n[nH]1 | FCc1cc(Br)n[n-]1 | 1407.8 |
| acetamido | CC(=O)Nc1cc(Br)n[nH]1 | CC(=O)Nc1cc(Br)n[n-]1 | 1408.2 |
| phenyl | Brc1cc(-c2ccccc2)[nH]n1 | Brc1cc(-c2ccccc2)[n-]n1 | 1410.3 |

| substituent | molecule | product | deprotonation enthalpy (kJ/mol) |
| --- | --- | --- | --- |
| hydroxy | NC(=S)CO | [NH-]C(=S)CO | 1407.4 |
| formyl | NC(=S)CC=O | [NH-]C(=S)CC=O | 1412.8 |
| 2-oxopropyl | CC(=O)CCC(N)=S | CC(=O)CCC([NH-])=S | 1434.2 |
| trimethylsilyl | C[Si](C)(C)CC(N)=S | C[Si](C)(C)CC([NH-])=S | 1437.8 |
| 4-aminophenyl | NC(=S)Cc1ccc(N)cc1 | [NH-]C(=S)Cc1ccc(N)cc1 | 1442.5 |